Computed proton affinities of CN(C)CC(=O)NCc1ccc(N)cc1 (isolated molecules, 298.15 K, from a machine-learned potential, ±3 kJ/mol)

ion formed: atom | proton affinity (kJ/mol)
C[NH+](C)CC(=O)NCc1ccc(N)cc1: N | 980.6
CN(C)CC(=[OH+])NCc1ccc(N)cc1: O | 948.9
CN(C)CC(=O)NCc1ccc([NH3+])cc1: N | 892.3